**Bond strengths, calculated (gas phase, 298.15 K, from a machine-learned potential, ±1.9 kJ/mol)**

**N#CC(N)CC(F)(F)F**

bond: radicals formed, bond dissociation enthalpy (kJ/mol)
- C-C: N#C[CH]N + [CH2]C(F)(F)F, 308
- C-N: N#C[CH]CC(F)(F)F + amino radical ([NH2]), 323
- C-H: N#C[C](N)CC(F)(F)F + hydrogen atom ([H]), 339
- C-C: [CH2]C(N)C#N + F[C](F)F, 415
- N-H: N#CC([NH])CC(F)(F)F + hydrogen atom ([H]), 430
- C-H: N#CC(N)[CH]C(F)(F)F + hydrogen atom ([H]), 433
- C-C: [C]#N + N[CH]CC(F)(F)F, 452
- C-F: N#CC(N)C[C](F)F + fluorine atom ([F]), 528

**C=CCC(C)(C)C=C**

- C-C: allyl radical ([CH2]C=C) + C=C[C](C)C, 244
- C-C: C=CC[C](C)C=C + methyl radical ([CH3]), 307
- C-H: C=C[CH]C(C)(C)C=C + hydrogen atom ([H]), 368
- C-C: C=CC[C](C)C + vinyl radical ([CH]=C), 410
- C-C: vinyl radical ([CH]=C) + [CH2]C(C)(C)C=C, 423
- C-H: [CH2]C(C)(C=C)CC=C + hydrogen atom ([H]), 430
- C-H: C=[C]C(C)(C)CC=C + hydrogen atom ([H]), 450
- C-H: C=[C]CC(C)(C)C=C + hydrogen atom ([H]), 451
- C-H: [CH]=CC(C)(C)CC=C + hydrogen atom ([H]), 463
- C-H: [CH]=CCC(C)(C)C=C + hydrogen atom ([H]), 464

**C=CC(C)=S**

- C-C: C=C[C]=S + methyl radical ([CH3]), 341
- C-H: [CH2]C(=S)C=C + hydrogen atom ([H]), 355
- C-H: C=[C]C(C)=S + hydrogen atom ([H]), 400
- C-C: vinyl radical ([CH]=C) + C[C]=S, 410
- C-H: [CH]=CC(C)=S + hydrogen atom ([H]), 465